## Conformers (calculated, gas phase, atoms numbered as in the SMILES, hydrogens last, ±0.4 kJ/mol)

### C=C[C@H](Cc1ccccc1)C[C@H](C=C)S(C)(=O)=O

conformer: shape | energy above the lowest (kJ/mol)
1: C1-C2-C3-C4 -118°; C2-C3-C4-C5 179°; C3-C4-C5-C6 -64°; C2-C3-C11-C12 -163°; C3-C11-C12-C13 -166° | 0.00
2: C1-C2-C3-C4 9°; C2-C3-C4-C5 172°; C3-C4-C5-C6 -72°; C2-C3-C11-C12 -65°; C3-C11-C12-C13 -69° | 3.44
3: C1-C2-C3-C4 -123°; C2-C3-C4-C5 170°; C3-C4-C5-C6 -78°; C2-C3-C11-C12 -72°; C3-C11-C12-C13 -74° | 3.51
4: C1-C2-C3-C4 -115°; C2-C3-C4-C5 -61°; C3-C4-C5-C6 -90°; C2-C3-C11-C12 -63°; C3-C11-C12-C13 -66° | 5.90

### C=C[C@H](Cc1ccccc1)C[C@@H](C=C)S(C)(=O)=O

1: C1-C2-C3-C4 -126°; C2-C3-C4-C5 178°; C3-C4-C5-C6 -66°; C2-C3-C11-C12 -59°; C3-C11-C12-C13 166° | 0.00
2: C1-C2-C3-C4 119°; C2-C3-C4-C5 60°; C3-C4-C5-C6 72°; C2-C3-C11-C12 -175°; C3-C11-C12-C13 56° | 2.58
3: C1-C2-C3-C4 -112°; C2-C3-C4-C5 -62°; C3-C4-C5-C6 -92°; C2-C3-C11-C12 -57°; C3-C11-C12-C13 102° | 6.27
4: C1-C2-C3-C4 -114°; C2-C3-C4-C5 66°; C3-C4-C5-C6 -103°; C2-C3-C11-C12 -166°; C3-C11-C12-C13 72° | 6.43
5: C1-C2-C3-C4 -125°; C2-C3-C4-C5 -179°; C3-C4-C5-C6 -56°; C2-C3-C11-C12 -62°; C3-C11-C12-C13 167° | 7.14

### Sc1cc(-c2ccccc2)[nH]n1

1: H13-S1-C2-C3 -179°; C3-C4-C5-C6 -149° | 0.00
2: H13-S1-C2-C3 -2°; C3-C4-C5-C6 148° | 3.29

### C/N=C(\C)OC(C)=O

1: N2-C3-O5-C6 -120°; C3-O5-C6-C7 -178° | 0.00
2: N2-C3-O5-C6 -119°; C3-O5-C6-C7 -180° | 0.11
3: N2-C3-O5-C6 -18°; C3-O5-C6-C7 -45° | 11.20

### CN[C@]1(C#N)CC[C@H](C(N)=O)C1

1: C1-N2-C3-C4 -51°; C7-C8-C9-N10 -66°; C8-C9-N10-H22 8°; hydrogen bond N10-H···N2 2.10 Å | 0.00
2: C1-N2-C3-C4 59°; C7-C8-C9-N10 -66°; C8-C9-N10-H22 174°; hydrogen bond N10-H···N2 2.14 Å | 1.61
3: C1-N2-C3-C4 47°; C7-C8-C9-N10 53°; C8-C9-N10-H22 -176° | 6.04
4: C1-N2-C3-C4 58°; C7-C8-C9-N10 122°; C8-C9-N10-H22 -1° | 7.68
5: C1-N2-C3-C4 -57°; C7-C8-C9-N10 88°; C8-C9-N10-H22 0°; hydrogen bond N2-H···O11 2.28 Å | 8.38

### CN[C@]1(C#N)CC[C@@H](C(N)=O)C1

1: C1-N2-C3-C4 56°; C7-C8-C9-N10 -103°; C8-C9-N10-H22 176° | 0.00
2: C1-N2-C3-C4 -55°; C7-C8-C9-N10 -111°; C8-C9-N10-H22 1° | 0.45
3: C1-N2-C3-C4 -55°; C7-C8-C9-N10 -119°; C8-C9-N10-H22 2° | 0.56
4: C1-N2-C3-C4 56°; C7-C8-C9-N10 71°; C8-C9-N10-H22 -9° | 3.48
5: C1-N2-C3-C4 -58°; C7-C8-C9-N10 -53°; C8-C9-N10-H22 174° | 8.05